Computed positions (pm), relaxed molecules. Atoms in the order of the SMILES, hydrogens last

CC(C)(C)/C=C\N=[N+]=[N-]

atom x y z
C1 179.8 -26.9 -124.9
C2 44.3 -10.2 -56.1
C3 -40.1 -135.5 -81.2
C4 -26.5 112.1 -115.0
C5 68.2 8.8 92.1
C6 -22.8 27.1 188.1
N7 -161.8 31.2 161.0
N8 -234.3 48.7 259.5
N9 -311.1 64.0 341.4
H10 232.8 -113.8 -85.7
H11 166.3 -40.9 -232.2
H12 242.3 61.0 -109.6
H13 9.3 -223.9 -40.8
H14 -138.1 -126.7 -34.8
H15 -53.8 -150.1 -188.4
H16 -40.0 98.9 -222.6
H17 -124.3 126.6 -69.7
H18 32.5 202.4 -99.1
H19 171.0 7.6 126.2
H20 6.6 39.7 291.5

Bonds of each atom but hydrogen, with their lengths:
C1: C2 152.9, H10 109.1, H11 109.0, H12 108.9
C2: C1 152.9, C3 153.1, C4 153.1, C5 151.3
C3: C2 153.1, H13 109.0, H14 108.8, H15 109.1
C4: C2 153.1, H16 109.2, H17 108.8, H18 109.0
C5: C2 151.3, C6 133.5, H19 108.3
C6: C5 133.5, N7 141.7, H20 108.2
N7: C6 141.7, N8 123.6
N8: N7 123.6, N9 113.3
N9: N8 113.3

Angles: C1–C2–C3 109°, C1–C2–C4 109°, C1–C2–C5 108°, C3–C2–C4 110°, C3–C2–C5 111°, C4–C2–C5 110°, C2–C5–C6 128°, C5–C6–N7 122°, C6–N7–N8 115°, N7–N8–N9 173°

C5=C6 Z: C2 and N7 on the same side

CS(=O)(=O)[C@H](c1ccccc1)c1ccc(F)cc1

atom x y z
C1 -156.5 -266.4 -94.5
S2 -142.3 -96.5 -141.4
O3 -45.1 -86.9 -246.5
O4 -274.8 -45.6 -162.0
C5 -77.2 -16.7 7.8
C6 -64.2 131.3 -21.3
C7 55.7 188.6 -63.1
C8 62.4 324.6 -90.7
C9 -50.5 404.6 -77.0
C10 -170.5 348.0 -35.7
C11 -177.4 212.0 -8.2
C12 45.7 -85.4 62.0
C13 49.6 -115.3 198.2
C14 160.3 -176.9 255.4
C15 267.1 -208.7 173.6
F16 374.3 -268.8 227.4
C17 266.8 -181.2 38.1
C18 155.6 -119.2 -17.5
H19 -202.3 -315.8 -180.0
H20 -58.0 -307.3 -74.5
H21 -221.4 -274.0 -7.6
H22 -158.6 -30.0 79.2
H23 144.3 127.7 -73.6
H24 156.1 368.0 -122.8
H25 -44.9 510.4 -98.5
H26 -258.7 409.3 -24.9
H27 -271.1 167.6 22.4
H28 -34.7 -89.8 260.9
H29 164.2 -200.3 360.7
H30 352.4 -208.1 -22.2
H31 153.4 -98.8 -123.6

Bonds of each atom but hydrogen, with their lengths:
C1: S2 176.8, H19 108.8, H20 108.5, H21 108.7
S2: C1 176.8, O3 143.5, O4 143.4, C5 181.3
O3: S2 143.5
O4: S2 143.4
C5: S2 181.3, C6 151.4, C12 150.9, H22 109.1
C6: C5 151.4, C7 139.3, C11 139.6
C7: C6 139.3, C8 138.9, H23 108.0
C8: C7 138.9, C9 139.0, H24 108.1
C9: C8 139.0, C10 139.0, H25 108.1
C10: C9 139.0, C11 138.9, H26 108.0
C11: C6 139.6, C10 138.9, H27 108.1
C12: C5 150.9, C13 139.5, C18 139.8
C13: C12 139.5, C14 139.0, H28 108.1
C14: C13 139.0, C15 138.2, H29 107.9
C15: C14 138.2, F16 134.2, C17 138.3
F16: C15 134.2
C17: C15 138.3, C18 138.9, H30 108.1
C18: C12 139.8, C17 138.9, H31 108.1

Angles: C1–S2–O3 108°, C1–S2–O4 108°, C1–S2–C5 104°, O3–S2–O4 120°, O3–S2–C5 109°, O4–S2–C5 107°, S2–C5–C6 108°, S2–C5–C12 113°, C6–C5–C12 116°, C5–C6–C7 122°, C5–C6–C11 119°, C7–C6–C11 119°, C6–C7–C8 120°, C7–C8–C9 120°, C8–C9–C10 120°, C9–C10–C11 120°, C6–C11–C10 120°, C5–C12–C13 118°, C5–C12–C18 123°, C13–C12–C18 119°, C12–C13–C14 121°, C13–C14–C15 118°, C14–C15–F16 119°, C14–C15–C17 122°, F16–C15–C17 119°, C15–C17–C18 119°, C12–C18–C17 121°

C5 [C@H]: H22, C6, C12 anticlockwise seen from S2

O[C@H](C[C@@H]1CO1)[C@H](O)C1CC1

atom x y z
O1 -107.0 -75.8 191.4
C2 -83.7 -49.8 53.2
C3 4.1 -158.0 -8.7
C4 146.2 -153.5 40.1
C5 211.8 -270.6 97.5
O6 163.0 -166.3 182.8
C7 -29.4 92.1 38.1
O8 -117.1 180.9 104.9
C9 -17.7 133.9 -106.2
C10 -37.7 277.3 -145.2
C11 -140.6 174.1 -182.7
H12 -23.7 -106.5 229.0
H13 -182.1 -52.2 5.9
H14 -40.0 -254.7 16.1
H15 3.4 -148.3 -117.4
H16 209.9 -76.6 -2.4
H17 156.7 -363.6 103.4
H18 319.6 -279.0 94.5
H19 69.7 97.0 85.2
H20 -142.7 135.4 185.8
H21 58.0 80.1 -161.8
H22 25.2 317.3 -223.2
H23 -64.2 345.7 -66.2
H24 -233.5 176.7 -127.9
H25 -147.9 144.4 -286.1

Bonds of each atom but hydrogen, with their lengths:
O1: C2 142.5, H12 96.4
C2: O1 142.5, C3 152.5, C7 152.7, H13 109.2
C3: C2 152.5, C4 150.3, H14 109.1, H15 109.1
C4: C3 150.3, C5 146.0, O6 144.3, H16 108.5
C5: C4 146.0, O6 143.3, H17 108.3, H18 108.2
O6: C4 144.3, C5 143.3
C7: C2 152.7, O8 141.6, C9 150.7, H19 109.8
O8: C7 141.6, H20 96.3
C9: C7 150.7, C10 149.9, C11 150.2, H21 108.2
C10: C9 149.9, C11 150.5, H22 107.9, H23 107.8
C11: C9 150.2, C10 150.5, H24 107.9, H25 107.8

Angles: O1–C2–C3 111°, O1–C2–C7 109°, C3–C2–C7 114°, C2–C3–C4 113°, C3–C4–C5 122°, C3–C4–O6 115°, C5–C4–O6 59°, C4–C5–O6 60°, C4–O6–C5 61°, C2–C7–O8 108°, C2–C7–C9 112°, O8–C7–C9 109°, C7–C9–C10 120°, C7–C9–C11 120°, C10–C9–C11 60°, C9–C10–C11 60°, C9–C11–C10 60°

C2 [C@H]: H13, C3, C7 anticlockwise seen from O1
C7 [C@H]: H19, O8, C9 anticlockwise seen from C2

FC(F)/C=C\c1cccc(C(F)(F)F)c1

atom x y z
F1 331.3 27.8 -290.2
C2 200.1 22.1 -255.4
F3 130.2 2.1 -371.2
C4 161.1 150.6 -191.3
C5 74.8 162.5 -89.8
C6 -3.5 54.7 -27.5
C7 -61.0 -49.1 -101.4
C8 -134.0 -149.0 -38.1
C9 -151.6 -146.7 99.5
C10 -96.6 -42.2 173.2
C11 -112.5 -40.6 322.4
F12 -229.1 -93.5 360.7
F13 -106.6 83.3 372.1
F14 -16.0 -111.4 382.8
C15 -24.0 58.0 110.8
H16 185.6 -65.3 -192.3
H17 212.2 237.8 -229.7
H18 61.4 261.0 -46.7
H19 -51.7 -49.6 -209.2
H20 -178.5 -228.1 -96.7
H21 -208.9 -223.6 149.1
H22 17.4 138.9 169.3

Bonds of each atom but hydrogen, with their lengths:
F1: C2 135.9
C2: F1 135.9, F3 136.7, C4 148.8, H16 108.8
F3: C2 136.7
C4: C2 148.8, C5 133.8, H17 108.1
C5: C4 133.8, C6 147.1, H18 108.3
C6: C5 147.1, C7 139.8, C15 139.9
C7: C6 139.8, C8 139.0, H19 108.2
C8: C7 139.0, C9 138.7, H20 108.0
C9: C8 138.7, C10 139.2, H21 108.0
C10: C9 139.2, C11 150.1, C15 138.6
C11: C10 150.1, F12 133.6, F13 133.6, F14 134.1
F12: C11 133.6
F13: C11 133.6
F14: C11 134.1
C15: C6 139.9, C10 138.6, H22 108.1

Angles: F1–C2–F3 106°, F1–C2–C4 109°, F3–C2–C4 111°, C2–C4–C5 125°, C4–C5–C6 127°, C5–C6–C7 123°, C5–C6–C15 119°, C7–C6–C15 119°, C6–C7–C8 121°, C7–C8–C9 120°, C8–C9–C10 119°, C9–C10–C11 120°, C9–C10–C15 121°, C11–C10–C15 120°, C10–C11–F12 112°, C10–C11–F13 112°, C10–C11–F14 111°, F12–C11–F13 107°, F12–C11–F14 107°, F13–C11–F14 107°, C6–C15–C10 120°

C4=C5 Z: C2 and C6 on the same side

CCCC(=O)CC(=O)O

atom x y z
C1 38.7 -57.8 -254.0
C2 -31.6 64.0 -195.7
C3 -91.0 36.3 -58.5
C4 11.2 21.2 50.9
O5 127.1 55.6 36.1
C6 -38.0 -39.4 180.3
C7 38.0 -7.7 308.6
O8 -14.8 -19.7 415.6
O9 165.2 29.6 295.6
H10 121.1 -89.7 -190.2
H11 -30.6 -141.3 -264.5
H12 79.6 -35.8 -352.4
H13 -111.7 95.7 -262.4
H14 38.4 147.1 -187.8
H15 -153.9 -53.2 -59.3
H16 -156.7 118.0 -26.3
H17 -33.0 -148.0 167.0
H18 -142.9 -15.9 196.7
H19 184.5 40.8 200.4

Bonds of each atom but hydrogen, with their lengths:
C1: C2 152.2, H10 109.0, H11 109.0, H12 108.8
C2: C1 152.2, C3 152.1, H13 108.9, H14 108.9
C3: C2 152.1, C4 150.5, H15 109.4, H16 109.7
C4: C3 150.5, O5 121.8, C6 151.1
O5: C4 121.8
C6: C4 151.1, C7 152.5, H17 109.5, H18 108.7
C7: C6 152.5, O8 119.9, O9 133.2
O8: C7 119.9
O9: C7 133.2, H19 97.8

Angles: C1–C2–C3 112°, C2–C3–C4 114°, C3–C4–O5 122°, C3–C4–C6 116°, O5–C4–C6 122°, C4–C6–C7 118°, C6–C7–O8 121°, C6–C7–O9 117°, O8–C7–O9 122°

COC(=O)c1ccc(CN)s1

atom x y z
C1 194.3 -152.0 331.3
O2 113.4 -89.9 230.9
C3 123.9 -145.8 109.2
O4 194.8 -240.2 84.5
C5 38.8 -78.1 10.7
C6 26.1 -114.1 -120.9
C7 -63.9 -30.5 -191.1
C8 -118.1 67.8 -112.3
C9 -210.7 178.4 -154.4
N10 -146.6 307.2 -180.3
S11 -59.7 57.5 48.7
H12 167.5 -256.8 341.8
H13 173.7 -97.6 422.8
H14 299.5 -144.5 304.9
H15 80.0 -197.7 -163.0
H16 -88.3 -41.6 -295.7
H17 -261.5 146.8 -245.5
H18 -287.7 193.9 -79.0
H19 -104.0 342.2 -95.4
H20 -71.5 295.1 -247.0

Bonds of each atom but hydrogen, with their lengths:
C1: O2 143.1, H12 108.7, H13 108.4, H14 108.7
O2: C1 143.1, C3 134.3
C3: O2 134.3, O4 120.6, C5 146.7
O4: C3 120.6
C5: C3 146.7, C6 137.0, S11 171.9
C6: C5 137.0, C7 141.5, H15 108.0
C7: C6 141.5, C8 137.1, H16 108.0
C8: C7 137.1, C9 150.3, S11 171.6
C9: C8 150.3, N10 146.2, H17 109.0, H18 108.9
N10: C9 146.2, H19 101.2, H20 101.2
S11: C5 171.9, C8 171.6

Angles: C1–O2–C3 114°, O2–C3–O4 124°, O2–C3–C5 112°, O4–C3–C5 124°, C3–C5–C6 125°, C3–C5–S11 123°, C6–C5–S11 112°, C5–C6–C7 112°, C6–C7–C8 113°, C7–C8–C9 128°, C7–C8–S11 111°, C9–C8–S11 121°, C8–C9–N10 115°, C5–S11–C8 92°

N/C(Cc1ccc([N+](=O)[O-])cc1)=N\O

atom x y z
N1 265.2 -67.1 -31.2
C2 180.8 -159.4 24.7
C3 47.2 -180.1 -39.6
C4 -37.6 -55.4 -34.2
C5 -74.6 -2.1 89.5
C6 -151.1 113.2 96.9
C7 -189.7 174.8 -21.3
N8 -270.1 297.5 -14.5
O9 -302.4 337.8 96.3
O10 -299.5 351.8 -119.9
C11 -154.5 125.0 -145.5
C12 -78.0 9.0 -150.9
N13 209.7 -233.2 125.8
O14 339.2 -198.4 172.6
H15 343.6 -40.8 26.1
H16 221.3 8.4 -80.9
H17 -1.8 -261.9 12.9
H18 61.7 -210.3 -143.4
H19 -42.3 -51.4 180.2
H20 -180.9 155.9 191.4
H21 -186.7 176.3 -234.7
H22 -49.9 -31.9 -247.1
H23 350.3 -257.7 247.0

Bonds of each atom but hydrogen, with their lengths:
N1: C2 137.0, H15 100.6, H16 100.5
C2: N1 137.0, C3 149.7, N13 128.5
C3: C2 149.7, C4 150.9, H17 108.9, H18 109.1
C4: C3 150.9, C5 139.7, C12 139.3
C5: C4 139.7, C6 138.6, H19 108.2
C6: C5 138.6, C7 138.8, H20 107.9
C7: C6 138.8, N8 146.9, C11 138.4
N8: C7 146.9, O9 122.2, O10 122.2
O9: N8 122.2
O10: N8 122.2
C11: C7 138.4, C12 139.1, H21 107.8
C12: C4 139.3, C11 139.1, H22 108.2
N13: C2 128.5, O14 142.0
O14: N13 142.0, H23 95.8

Angles: N1–C2–C3 118°, N1–C2–N13 125°, C3–C2–N13 117°, C2–C3–C4 112°, C3–C4–C5 120°, C3–C4–C12 121°, C5–C4–C12 119°, C4–C5–C6 121°, C5–C6–C7 119°, C6–C7–N8 119°, C6–C7–C11 122°, N8–C7–C11 119°, C7–N8–O9 118°, C7–N8–O10 118°, O9–N8–O10 125°, C7–C11–C12 118°, C4–C12–C11 121°, C2–N13–O14 109°

C2=N13 Z: N1 and O14 on the same side

C[C@H](O)c1cccs1

atom x y z
C1 -175.6 -59.4 -122.5
C2 -40.5 -109.9 -76.0
O3 -66.4 -218.8 11.8
C4 39.1 -2.8 -6.9
C5 19.1 49.6 118.0
C6 111.8 152.6 150.0
C7 200.2 176.6 48.7
S8 171.6 73.6 -85.0
H9 -232.9 -24.5 -36.9
H10 -230.4 -139.9 -171.2
H11 -163.2 23.0 -192.5
H12 16.3 -144.9 -162.9
H13 16.7 -244.6 52.2
H14 -59.0 14.9 183.9
H15 112.7 206.3 243.5
H16 280.4 248.4 45.8

Bonds of each atom but hydrogen, with their lengths:
C1: C2 151.5, H9 108.8, H10 108.9, H11 108.8
C2: C1 151.5, O3 142.3, C4 150.3, H12 109.6
O3: C2 142.3, H13 95.9
C4: C2 150.3, C5 136.9, S8 171.7
C5: C4 136.9, C6 142.2, H14 107.9
C6: C5 142.2, C7 136.6, H15 107.8
C7: C6 136.6, S8 171.2, H16 107.7
S8: C4 171.7, C7 171.2

Angles: C1–C2–O3 106°, C1–C2–C4 112°, O3–C2–C4 111°, C2–C4–C5 128°, C2–C4–S8 121°, C5–C4–S8 111°, C4–C5–C6 113°, C5–C6–C7 112°, C6–C7–S8 111°, C4–S8–C7 92°

C2 [C@H]: H12, O3, C4 anticlockwise seen from C1